**Reaction enthalpies from bond strengths, computed (isolated molecules, 298.15 K, bond dissociation enthalpies in kJ/mol, machine-learned potential, ±2 kJ/mol)**

CC(C)CNCS + water (O) → CC(O)CNCS + methane (C): ΔH 22 kJ/mol
  broken: C-C in CC(C)CNCS 371, O-H in water (O) 496
  formed: C-O in CC(O)CNCS 407, C-H in methane (C) 438

CC(C)CNCS(C)(=O)=O + ammonia (N) → CS(N)(=O)=O + CNCC(C)C: ΔH 7 kJ/mol
  broken: S-C in CC(C)CNCS(C)(=O)=O 271, N-H in ammonia (N) 449
  formed: S-N in CS(N)(=O)=O 328, C-H in CNCC(C)C 385